## Bonds broken and formed, calculated (gas phase, 298.15 K, bond dissociation enthalpies in kJ/mol, ±2 kJ/mol)

CSCC(C)CNC(C)=O + hydrogen bromide, Br -> CSCC(C)CBr + acetamide, CC(N)=O: ΔH 3 kJ/mol
  broken: C-N in CSCC(C)CNC(C)=O 407, Br-H in hydrogen bromide, Br 365
  formed: C-Br in CSCC(C)CBr 302, N-H in acetamide, CC(N)=O 467